**Computed reaction energies (gas phase, 298.15 K, ±0.5 kcal/mol)**

reaction                                      type                               ΔH (kcal/mol)  ΔG (kcal/mol)  log10 K
OCc1cocc1O = O=Cc1cocc1O + hydrogen ([H][H])  loss of hydrogen from the alcohol  12.3           3.9            -2.9